## Proton affinities, computed (gas phase, 298.15 K, from a machine-learned potential, ±2 kJ/mol)

### C[Si](C)(C)C1CC=CC(=O)C1

| ion formed | atom | proton affinity (kJ/mol) |
| --- | --- | --- |
| C[Si](C)(C)C1CC=CC(=[OH+])C1 | O | 878 |

### NC1CC=CC(=O)C1

| ion formed | atom | proton affinity (kJ/mol) |
| --- | --- | --- |
| [NH3+]C1CC=CC(=O)C1 | N | 898 |
| NC1CC=CC(=[OH+])C1 | O | 868 |

### NCC1CC=CC(=O)C1

| ion formed | atom | proton affinity (kJ/mol) |
| --- | --- | --- |
| [NH3+]CC1CC=CC(=O)C1 | N | 923 |
| NCC1CC=CC(=[OH+])C1 | O | 879 |

### Nc1ccc(C2CC=CC(=O)C2)cc1

| ion formed | atom | proton affinity (kJ/mol) |
| --- | --- | --- |
| Nc1ccc(C2CC=CC(=[OH+])C2)cc1 | O | 880 |
| [NH3+]c1ccc(C2CC=CC(=O)C2)cc1 | N | 879 |

### O=C1C=CCC(B(O)O)C1

| ion formed | atom | proton affinity (kJ/mol) |
| --- | --- | --- |
| OB(O)C1CC=CC(=[OH+])C1 | O | 876 |
| O=C1C=CCC(B(O)[OH2+])C1 | O | 744 |

### O=C1C=CCC(C(=O)O)C1

| ion formed | atom | proton affinity (kJ/mol) |
| --- | --- | --- |
| O=C(O)C1CC=CC(=[OH+])C1 | O | 863 |
| O=C1C=CCC(C(O)=[OH+])C1 | O | 807 |

### O=C1C=CCC(C(F)F)C1

| ion formed | atom | proton affinity (kJ/mol) |
| --- | --- | --- |
| [OH+]=C1C=CCC(C(F)F)C1 | O | 846 |

### O=C1C=CCC(C2CCC2)C1

| ion formed | atom | proton affinity (kJ/mol) |
| --- | --- | --- |
| [OH+]=C1C=CCC(C2CCC2)C1 | O | 872 |